## Geometry (computed, isolated molecules, Å, at the energy minimum)

23
C7H11NO4
H 0.02 1.65 2.27
C -1.25 1.38 -0.07
C -0.27 0.01 -1.70
H 0.45 -3.59 2.23
C 0.30 1.05 -3.88
H -1.27 -0.21 -2.08
H 0.97 0.74 1.07
O 0.19 -2.81 2.73
C 0.73 0.10 -2.85
H -1.19 2.40 0.29
C 0.24 -0.45 2.70
H 0.04 -0.78 -1.02
O -1.08 0.47 0.98
H 0.85 -0.88 -3.30
O 1.07 -1.84 0.91
C 0.10 0.70 1.73
H -2.24 1.16 -0.48
C 0.55 -1.74 1.99
H 1.70 0.41 -2.46
O -0.26 1.27 -1.05
N -0.05 1.78 -4.70
H 1.07 -0.26 3.39
H -0.66 -0.57 3.30

Structure: N#CCCOCOCCC(=O)O